Calculated conformers (gas phase, atoms numbered as in the SMILES, hydrogens last, ±0.4 kJ/mol)

CC(=O)Oc1cccc(C(=O)CO)c1

conformer: shape | energy above the lowest (kJ/mol)
1: C1-C2-O4-C5 180°; C2-O4-C5-C6 128°; C8-C9-C10-O11 3°; C9-C10-C12-O13 180°; C10-C12-O13-H23 0°; hydrogen bond O13-H···O11 1.99 Å | 0.00
2: C1-C2-O4-C5 179°; C2-O4-C5-C6 -60°; C8-C9-C10-O11 -179°; C9-C10-C12-O13 -180°; C10-C12-O13-H23 -1°; hydrogen bond O13-H···O11 1.99 Å | 0.03
3: C1-C2-O4-C5 -179°; C2-O4-C5-C6 -90°; C8-C9-C10-O11 -2°; C9-C10-C12-O13 180°; C10-C12-O13-H23 1°; hydrogen bond O13-H···O11 1.99 Å | 1.56
4: C1-C2-O4-C5 0°; C2-O4-C5-C6 96°; C8-C9-C10-O11 -177°; C9-C10-C12-O13 179°; C10-C12-O13-H23 -1°; hydrogen bond O13-H···O11 2.00 Å | 19.15

CC(=O)c1ccnc(C(C)C)c1

1: C1-C2-C4-C5 0°; N7-C8-C9-C10 61° | 0.00
2: C1-C2-C4-C5 -179°; N7-C8-C9-C10 -61° | 0.19
3: C1-C2-C4-C5 0°; N7-C8-C9-C10 119° | 3.06
4: C1-C2-C4-C5 -180°; N7-C8-C9-C10 118° | 3.31

NC[C@@H]1CCOc2cccc(C(O)(F)F)c21

1: H17-N1-C2-C3 -153°; N1-C2-C3-C4 -165°; C10-C11-C12-O13 -109°; C11-C12-O13-H29 -31°; hydrogen bond O13-H···N1 1.76 Å | 0.00
2: H17-N1-C2-C3 175°; N1-C2-C3-C4 -60°; C10-C11-C12-O13 -123°; C11-C12-O13-H29 177° | 15.92
3: H17-N1-C2-C3 -58°; N1-C2-C3-C4 -64°; C10-C11-C12-O13 -6°; C11-C12-O13-H29 178° | 18.67
4: H17-N1-C2-C3 -178°; N1-C2-C3-C4 79°; C10-C11-C12-O13 115°; C11-C12-O13-H29 -178° | 20.80
5: H17-N1-C2-C3 -176°; N1-C2-C3-C4 78°; C10-C11-C12-O13 20°; C11-C12-O13-H29 -177° | 22.95

CC[C@@]12CCC[C@@H]1C[C@@H]1C[C@@H]1O2

1: C1-C2-C3-C4 61° | 0.00
2: C1-C2-C3-C4 68° | 3.19
3: C1-C2-C3-C4 -64° | 5.50
4: C1-C2-C3-C4 61° | 8.56
5: C1-C2-C3-C4 -53° | 8.84

CC[C@@]12CCC[C@@H]1C[C@H]1C[C@@H]1O2

1: C1-C2-C3-C4 70° | 0.00
2: C1-C2-C3-C4 -52° | 4.47
3: C1-C2-C3-C4 176° | 7.74
4: C1-C2-C3-C4 -62° | 16.41

CC(=O)N[C@@H]1CN(F)CCO1

1: C1-C2-N4-C5 -171°; C2-N4-C5-C6 -146°; N4 on C5 equatorial; F8 on N7 equatorial | 0.00
2: C1-C2-N4-C5 18°; C2-N4-C5-C6 -164°; N4 on C5 equatorial; F8 on N7 equatorial | 4.01
3: C1-C2-N4-C5 18°; C2-N4-C5-C6 -165°; N4 on C5 equatorial; F8 on N7 axial | 6.34
4: C1-C2-N4-C5 12°; C2-N4-C5-C6 -165°; N4 on C5 axial; F8 on N7 axial | 6.85
5: C1-C2-N4-C5 -174°; C2-N4-C5-C6 -85°; N4 on C5 equatorial; F8 on N7 axial | 7.06